## Isomers (computed, gas phase, 298.15 K)

### C8H10F3N3O2 (±0.03 eV)

| isomer | relative enthalpy (eV) |
| --- | --- |
| Cc1cc(OC(F)(F)F)[nH]c1N(C)C(N)=O | 0.000 |
| COC(=O)n1cccc1NN(C)C(F)(F)F | 1.416 |
| CC(=O)c1cn(COC(F)(F)F)cc1NN | 1.612 |

### C17H21N3O3 (±0.014 eV)

| isomer | relative enthalpy (eV) |
| --- | --- |
| COC(=O)[C@@H]1CC[C@@H](CNc2cnc3ncccc3c2)[C@H](O)C1 | 0.000 |
| COC(=O)[C@@H]1CC[C@@H](CNc2cnc3ncccc3c2)[C@@H](O)C1 | 0.035 |
| COC(=O)[C@@H]1CC[C@H](CNc2cnc3ncccc3c2)[C@@H](O)C1 | 0.058 |
| COC(=O)[C@@H]1CC[C@H](CNc2cnc3ncccc3c2)[C@H](O)C1 | 0.089 |

### C11H18FN4O2P (±0.013 eV)

| isomer | relative enthalpy (eV) |
| --- | --- |
| CCP(CC)c1cc(/C=N/O)c(NN)c(NO)c1F | 0.000 |
| CCP(CC)c1cc(/C=N\O)c(NN)c(NO)c1F | 0.197 |

### C3H5F2NO2 (±0.008 eV)

| isomer | relative enthalpy (eV) |
| --- | --- |
| OC/C(=N\O)C(F)F | 0.000 |
| OC/C(=N/O)C(F)F | 0.088 |